Calculated positions (Å), a molecule relaxed and distorted. Atoms in the order of the SMILES, hydrogens last

# CC#C[C@@H]1CC[C@H]1C(N)=O

Relaxed:
atom x y z
C1 3.33 -1.71 -0.30
C2 1.96 -1.20 -0.40
C3 0.83 -0.79 -0.51
C4 -0.52 -0.25 -0.60
C5 -0.93 0.62 -1.81
C6 -1.76 1.50 -0.84
C7 -0.88 0.97 0.30
C8 -1.51 0.65 1.63
N9 -0.69 0.00 2.49
O10 -2.66 0.95 1.91
H11 3.34 -2.73 0.08
H12 3.92 -1.09 0.38
H13 3.81 -1.70 -1.27
H14 -1.25 -1.04 -0.45
H15 -0.07 1.16 -2.21
H16 -1.45 0.12 -2.62
H17 -1.76 2.57 -1.01
H18 -2.78 1.14 -0.73
H19 0.01 1.58 0.45
H20 -1.09 -0.37 3.34
H21 0.17 -0.40 2.16

10.47 eV higher:
atom x y z
C1 3.31 -1.78 -0.27
C2 1.93 -0.96 -0.26
C3 0.89 -0.91 -0.47
C4 -0.49 -0.25 -0.68
C5 -1.00 0.46 -1.93
C6 -1.79 1.56 -0.79
C7 -0.79 1.00 0.52
C8 -1.59 0.50 1.63
N9 -0.84 -0.02 2.45
O10 -2.60 1.07 2.06
H11 3.48 -2.71 0.12
H12 3.79 -1.00 0.43
H13 3.72 -1.58 -1.27
H14 -1.39 -1.04 -0.44
H15 -0.17 1.04 -2.15
H16 -1.45 0.20 -2.59
H17 -1.65 2.73 -1.16
H18 -2.71 1.15 -0.91
H19 -0.04 1.41 0.31
H20 -1.17 -0.50 3.22
H21 0.21 -0.31 2.29